# Calculated conformers (gas phase, atoms numbered as in the SMILES, hydrogens last, ±0.004 eV)

## CC(=O)c1c[nH]c2cc(OC(F)(F)F)c3c(c12)CCN3

conformer  shape                                                      relative energy (eV)
1          C1-C2-C4-C5 -2°; C8-C9-O10-C11 -80°; C9-O10-C11-F12 67°    0.000
2          C1-C2-C4-C5 0°; C8-C9-O10-C11 -11°; C9-O10-C11-F12 65°     0.032
3          C1-C2-C4-C5 -159°; C8-C9-O10-C11 82°; C9-O10-C11-F12 175°  0.140
4          C1-C2-C4-C5 160°; C8-C9-O10-C11 -4°; C9-O10-C11-F12 62°    0.176

## CC(C)c1cccc(/C=C/CC#N)c1

conformer  shape                                                      relative energy (eV)
1          C1-C2-C4-C5 122°; C7-C8-C9-C10 9°; C9-C10-C11-C12 0°       0.000
2          C1-C2-C4-C5 -62°; C7-C8-C9-C10 10°; C9-C10-C11-C12 0°      0.002
3          C1-C2-C4-C5 64°; C7-C8-C9-C10 -171°; C9-C10-C11-C12 -1°    0.003
4          C1-C2-C4-C5 112°; C7-C8-C9-C10 165°; C9-C10-C11-C12 0°     0.006
5          C1-C2-C4-C5 112°; C7-C8-C9-C10 163°; C9-C10-C11-C12 -124°  0.033